Calculated conformers (isolated molecules, atoms numbered as in the SMILES, hydrogens last, machine-learned potential, ±0.1 kcal/mol):

O=C(/C=C/Cc1ccccc1)Cc1ccccc1

conformer,shape,relative energy (kcal/mol)
1,O1-C2-C3-C4 -175°; C3-C4-C5-C6 123°; C4-C5-C6-C7 150°; O1-C2-C12-C13 -111°; C2-C12-C13-C14 48°,0.00
2,O1-C2-C3-C4 3°; C3-C4-C5-C6 -2°; C4-C5-C6-C7 99°; O1-C2-C12-C13 -117°; C2-C12-C13-C14 70°,0.41
3,O1-C2-C3-C4 -3°; C3-C4-C5-C6 1°; C4-C5-C6-C7 -95°; O1-C2-C12-C13 115°; C2-C12-C13-C14 105°,0.43
4,O1-C2-C3-C4 -2°; C3-C4-C5-C6 2°; C4-C5-C6-C7 81°; O1-C2-C12-C13 125°; C2-C12-C13-C14 107°,0.44

O=C(O)CC(=O)/C=C/CBr

conformer,shape,relative energy (kcal/mol)
1,O1-C2-O3-H11 -180°; O1-C2-C4-C5 179°; C2-C4-C5-O6 1°; C4-C5-C7-C8 2°; C7-C8-C9-Br10 116°; hydrogen bond O3-H···O6 1.72 Å,0.00
2,O1-C2-O3-H11 -179°; O1-C2-C4-C5 177°; C2-C4-C5-O6 2°; C4-C5-C7-C8 -177°; C7-C8-C9-Br10 -114°; hydrogen bond O3-H···O6 1.73 Å,0.18
3,O1-C2-O3-H11 180°; O1-C2-C4-C5 180°; C2-C4-C5-O6 0°; C4-C5-C7-C8 180°; C7-C8-C9-Br10 0°; hydrogen bond O3-H···O6 1.72 Å,0.32
4,O1-C2-O3-H11 -1°; O1-C2-C4-C5 9°; C2-C4-C5-O6 103°; C4-C5-C7-C8 3°; C7-C8-C9-Br10 118°,0.42
5,O1-C2-O3-H11 0°; O1-C2-C4-C5 -10°; C2-C4-C5-O6 -118°; C4-C5-C7-C8 170°; C7-C8-C9-Br10 114°,0.55

O=C(O)CC(=O)/C=C\CBr

conformer,shape,relative energy (kcal/mol)
1,O1-C2-O3-H11 0°; O1-C2-C4-C5 11°; C2-C4-C5-O6 112°; C4-C5-C7-C8 -159°; C7-C8-C9-Br10 123°,0.00
2,O1-C2-O3-H11 -180°; O1-C2-C4-C5 178°; C2-C4-C5-O6 2°; C4-C5-C7-C8 164°; C7-C8-C9-Br10 -125°; hydrogen bond O3-H···O6 1.73 Å,0.00
3,O1-C2-O3-H11 -1°; O1-C2-C4-C5 86°; C2-C4-C5-O6 128°; C4-C5-C7-C8 166°; C7-C8-C9-Br10 -123°,0.14
4,O1-C2-O3-H11 0°; O1-C2-C4-C5 7°; C2-C4-C5-O6 120°; C4-C5-C7-C8 169°; C7-C8-C9-Br10 -134°,0.54

O=C(O)CC(=O)/C=C/CC(F)(F)F

conformer,shape,relative energy (kcal/mol)
1,O1-C2-O3-H14 0°; O1-C2-C4-C5 -107°; C2-C4-C5-O6 -112°; C4-C5-C7-C8 3°; C7-C8-C9-C10 -120°,0.00
2,O1-C2-O3-H14 -180°; O1-C2-C4-C5 178°; C2-C4-C5-O6 2°; C4-C5-C7-C8 0°; C7-C8-C9-C10 123°; hydrogen bond O3-H···O6 1.72 Å,0.17
3,O1-C2-O3-H14 -179°; O1-C2-C4-C5 176°; C2-C4-C5-O6 5°; C4-C5-C7-C8 -178°; C7-C8-C9-C10 -122°; hydrogen bond O3-H···O6 1.73 Å,0.29
4,O1-C2-O3-H14 0°; O1-C2-C4-C5 -10°; C2-C4-C5-O6 -104°; C4-C5-C7-C8 -2°; C7-C8-C9-C10 -124°,0.37
5,O1-C2-O3-H14 -4°; O1-C2-C4-C5 96°; C2-C4-C5-O6 1°; C4-C5-C7-C8 1°; C7-C8-C9-C10 123°,0.53

O=C(O)CC(=O)/C=C\CC(F)(F)F

conformer,shape,relative energy (kcal/mol)
1,O1-C2-O3-H14 -177°; O1-C2-C4-C5 170°; C2-C4-C5-O6 10°; C4-C5-C7-C8 -179°; C7-C8-C9-C10 179°; hydrogen bond O3-H···O6 1.73 Å,0.00
2,O1-C2-O3-H14 0°; O1-C2-C4-C5 -6°; C2-C4-C5-O6 -116°; C4-C5-C7-C8 173°; C7-C8-C9-C10 -173°,0.04
3,O1-C2-O3-H14 0°; O1-C2-C4-C5 9°; C2-C4-C5-O6 115°; C4-C5-C7-C8 -169°; C7-C8-C9-C10 166°,0.05

O=C(O)CC(=O)/C=C\CC1CC1

conformer,shape,relative energy (kcal/mol)
1,O1-C2-O3-H13 -180°; O1-C2-C4-C5 178°; C2-C4-C5-O6 2°; C4-C5-C7-C8 170°; C7-C8-C9-C10 107°; hydrogen bond O3-H···O6 1.71 Å,0.00
2,O1-C2-O3-H13 -178°; O1-C2-C4-C5 173°; C2-C4-C5-O6 9°; C4-C5-C7-C8 169°; C7-C8-C9-C10 93°; hydrogen bond O3-H···O6 1.71 Å,0.12
3,O1-C2-O3-H13 -176°; O1-C2-C4-C5 168°; C2-C4-C5-O6 12°; C4-C5-C7-C8 166°; C7-C8-C9-C10 100°; hydrogen bond O3-H···O6 1.72 Å,1.32
4,O1-C2-O3-H13 -1°; O1-C2-C4-C5 -9°; C2-C4-C5-O6 104°; C4-C5-C7-C8 151°; C7-C8-C9-C10 -126°,1.32